## Geometry, calculated (isolated molecules, Å, at the energy minimum)

### CC(C)c1cc(CCCO)c(/C(=N\O)S(N)(=O)=O)c(CN)c1CCl, C15H24ClN3O4S

Rotational constants (GHz): 0.240, 0.153, 0.126

48
CC(C)c1cc(CCCO)c(/C(=N\O)S(N)(=O)=O)c(CN)c1CCl C15H24ClN3O4S
H 0.7346 -3.3074 -3.6025
C -0.2999 -2.2667 -2.0240
H 2.0800 -1.4751 0.2493
H 1.6165 -0.4505 3.7328
H 3.2934 -2.1474 1.8508
C 0.6566 -1.0737 -1.9617
C -1.2912 1.0582 -1.5911
H 1.0156 1.4546 3.7992
C 0.5309 -0.3405 -0.6554
C 2.6128 -1.9952 2.6883
C 0.1220 1.5483 3.1967
C -0.4449 0.6396 -0.4427
N -1.5706 2.4721 -3.9297
O -3.0552 -0.2725 -1.1280
C -1.7959 2.1257 1.0319
H 1.7645 -2.6677 2.5681
H -1.6678 2.7721 1.8988
H 0.4649 -0.3965 -2.7935
N -2.9763 1.2470 1.1653
C 1.2327 -0.1171 1.6721
H -1.9435 2.7688 0.1665
C -0.2668 -2.9387 -3.3828
H -0.5275 -2.2124 -4.1605
H 3.1016 1.4282 2.9584
H -2.9733 0.1090 -0.2104
O -0.8420 3.5682 -1.8463
C 1.3414 -0.7026 0.4155
H -1.3172 -1.9283 -1.8106
H -0.0367 -2.9955 -1.2550
H -2.5467 2.5995 -3.6986
H -3.8240 1.8015 1.1719
H -2.0061 -3.7854 -3.2348
H 4.0381 0.1089 3.6717
C 3.3843 0.3820 2.8434
Cl -1.2041 0.8129 4.1809
S -0.6328 2.3799 -2.6080
N -2.4432 0.6458 -1.9652
H 3.1475 -2.2767 3.5947
C -0.5993 1.2360 0.8152
O -1.1165 -4.0720 -3.4507
H -1.4315 1.6815 -4.5438
H 1.6849 -1.4219 -2.0750
C 2.1636 -0.5404 2.7923
H -0.1242 2.5999 3.1086
H -2.9287 0.7698 2.0591
C 0.2575 0.8774 1.8652
O 0.6702 2.0020 -3.0429
H 3.9524 0.2956 1.9164

### COC1(C(=O)Nc2ccccn2)CCCCC1, C13H18N2O2

Rotational constants (GHz): 1.248, 0.234, 0.225

35
COC1(C(=O)Nc2ccccn2)CCCCC1 C13H18N2O2
C -0.5233 0.3107 -2.2931
H -4.0643 -0.4492 -0.7908
C -2.9637 -0.1721 -2.6315
H -2.9116 -1.7266 -1.1470
H -1.4725 -0.0229 -4.1915
H -3.6932 -0.6918 -3.2536
C 0.8598 -2.0019 -1.2947
H -2.2234 1.1145 -0.2665
C 2.6146 -0.1764 4.1184
O 0.5826 1.8435 -0.2045
H -0.6996 1.3862 -2.2926
H 1.0472 -2.9968 -0.9001
H -1.3470 -1.4654 -3.1981
H 1.8089 2.4819 1.5208
H 0.5019 -0.9700 1.2036
C 3.1409 1.0910 4.3163
N 0.7816 -0.0031 1.1329
C 2.0606 1.7595 2.2778
C -0.6096 -0.1572 -0.8430
C -1.5541 -0.3926 -3.1688
C -2.0304 0.0400 -0.3073
H 0.7615 -2.0602 -2.3794
H 3.7540 1.3001 5.1797
C -3.0679 -0.6474 -1.1875
H -2.0746 -0.3433 0.7135
C 2.8513 2.0696 3.3726
H 0.4877 0.1693 -2.6764
H 2.8075 -0.9720 4.8259
O -0.3379 -1.5491 -0.6862
C 0.3324 0.6776 0.0412
H 3.2371 3.0729 3.4858
H -3.2029 0.8945 -2.6809
C 1.5870 0.4485 2.1792
N 1.8521 -0.5043 3.0739
H 1.7076 -1.3575 -1.0479

### C#Cc1cncc([C@@H](CC#N)c2nnns2)n1, C10H6N6S

Rotational constants (GHz): 0.548, 0.369, 0.261

23
C#Cc1cncc([C@@H](CC#N)c2nnns2)n1 C10H6N6S
C -2.8439 -0.6583 -3.3143
H -0.4836 1.9577 -3.4610
N 1.8289 -2.1330 1.9812
C -0.8704 0.4519 -1.9658
H 1.8037 0.3550 1.5314
N -0.3185 2.9612 2.4666
C 0.8413 -0.0396 1.2069
N -0.5246 -0.0575 -0.7786
N 1.7515 -3.4844 1.8642
C 0.9688 -1.5333 1.1964
N 0.8102 2.1442 -1.8616
H 0.0225 -0.0901 3.2137
H -1.1996 -0.0227 1.9359
C -0.2268 0.3550 2.2518
N 0.8733 -3.9128 1.0412
H -3.6378 -1.1016 -3.8631
S 0.0438 -2.6533 0.3125
C -0.2989 1.8077 2.3941
H 1.9635 2.1028 -0.1480
C 0.4874 0.5284 -0.1426
C -1.9449 -0.1624 -2.6820
C 1.1490 1.6288 -0.6796
C -0.1951 1.5562 -2.4996

### CC(=O)N[C@@](COC(/C=N/O)=N/O)(c1cnncc1C)S(C)(=O)=O, C12H17N5O6S

Rotational constants (GHz): 0.346, 0.156, 0.151

41
CC(=O)N[C@@](COC(/C=N/O)=N/O)(c1cnncc1C)S(C)(=O)=O C12H17N5O6S
N -1.9468 -0.4743 4.2933
H -4.2963 0.7051 -0.6486
C 2.0828 -0.8165 -1.9511
N 2.5165 1.1809 -3.1313
H 0.6960 3.9044 -0.2090
H -1.4313 -2.8858 0.5969
O 1.5010 1.2994 1.4593
O -2.4370 -1.4807 -0.9363
N 2.3530 -2.0148 -1.5866
C 0.4233 -0.8427 -0.3046
S -2.1545 -0.0792 -0.8343
C -0.9066 -2.7995 1.5445
C -1.0587 -0.2093 1.6716
H 2.9918 2.6324 -4.1875
N -0.2809 1.5010 0.0650
C 0.9387 1.9135 0.5776
H 0.1595 -2.9316 1.3643
H 3.5354 -3.4057 -1.9265
H -0.4716 1.8338 -0.8718
C -1.1876 -1.4838 2.2144
H -0.0059 -1.7776 -0.6533
O 3.4654 -2.5175 -2.2811
H 1.8999 2.8969 -1.0242
C -0.6611 0.1111 0.2371
H 3.5801 -0.5461 -3.5390
C 2.8094 -0.0516 -2.9633
O 3.3113 1.7289 -4.1297
H -1.2776 1.8752 2.1746
O -1.9178 0.6943 -2.0204
C -1.6374 -1.5203 3.5441
H -1.2329 -3.6090 2.1934
H -3.1763 1.7074 0.3152
C -3.4677 0.6930 0.0567
O 1.0567 -0.1663 -1.3818
H 1.1511 -1.0400 0.4807
H -3.7163 0.1103 0.9374
C 1.4800 3.1655 -0.0535
H -1.7668 -2.4784 4.0312
C -1.3755 0.8588 2.5247
N -1.8059 0.7452 3.7725
H 2.2605 3.5737 0.5792

### CC(=O)N[C@@](COC(/C=N\O)=N\O)(c1cnncc1C)S(C)(=O)=O, C12H17N5O6S

Rotational constants (GHz): 0.308, 0.201, 0.176

41
CC(=O)N[C@@](COC(/C=N\O)=N\O)(c1cnncc1C)S(C)(=O)=O C12H17N5O6S
O -0.8967 -1.1919 -3.8717
C 0.4982 2.5349 0.2280
C 0.8024 -2.6894 0.6122
C -0.4757 2.3310 -3.4021
C 0.3328 -0.3436 0.0396
H 1.7373 -0.1324 2.7138
O -0.9163 0.5328 -1.8535
N 1.2495 -1.4230 0.3491
N -1.0864 3.3232 -2.8793
N -0.6065 0.1420 -4.1627
H -2.2909 0.3975 -0.2328
H -0.9677 -1.4590 -1.2715
O -2.0305 2.9317 -1.9230
H 0.9871 -1.6896 3.0835
C 0.8672 -0.6080 3.1560
O 1.8732 1.1844 -1.5293
H -0.8344 -1.6045 -4.7360
H 0.5637 -0.9164 -1.9959
C -1.4830 0.1553 3.3518
H 2.3409 -4.0639 0.0984
S 1.4688 1.1198 -0.1555
H 2.1793 -1.1609 0.6391
N -2.9529 0.6077 1.6654
C -1.9921 0.3064 0.7995
H 0.2656 2.5350 1.2883
C 1.8825 -3.6655 1.0026
H -0.3999 2.5315 -0.3845
O 2.4830 0.9716 0.8568
H 0.8346 -0.3538 4.2136
H 1.4284 -4.4834 1.5523
H 1.1389 3.3763 -0.0307
H 0.2322 2.5905 -4.1750
H -1.3413 0.1108 4.4244
O -0.3685 -2.9977 0.5042
C -0.2599 -0.6394 -1.3475
C -0.6863 -0.0807 1.1417
H 2.6625 -3.1989 1.6020
H -2.4661 3.7626 -1.7173
N -2.6905 0.5412 2.9691
C -0.6664 0.8922 -3.1282
C -0.4160 -0.1763 2.5049